## Geometry (calculated, isolated molecules, Å, at the energy minimum)

21
C10H8FNO
H -0.4548 -1.3584 -0.2692
C 0.6955 0.8980 -2.5121
C 0.0108 -2.4287 -3.5644
H -0.6487 0.1801 4.1030
H 0.5300 2.7675 0.3179
C 0.4687 1.9132 -0.3401
C 0.1183 -1.4643 -2.8468
O -0.6240 1.6670 2.2488
C -0.0772 -0.4153 -0.6402
H 1.1412 2.9499 -2.0904
C -0.6612 -0.7683 3.5774
C -0.3076 0.6637 1.6428
N -0.2078 -0.5619 2.2540
C 0.8012 2.0085 -1.6840
H 0.9489 0.9654 -3.5601
C 0.0397 0.6962 0.1884
C 0.2487 -0.3213 -1.9965
H -0.0519 -1.5185 4.0732
F -1.9665 -1.2425 3.5848
H -0.0831 -3.2754 -4.1983
H 0.0798 -1.3550 1.7119
SMILES: C#Cc1cccc(C(=O)NCF)c1

26
C6H9BBrNO7S
C -0.1674 0.9994 -0.1166
H 2.1265 -0.2853 -0.7103
H -0.6564 1.7532 2.4812
H -0.5264 2.3937 -2.1836
Br 1.9403 -3.0972 -1.2089
H 0.3116 0.3276 2.8154
C 1.3145 -0.3688 -1.4286
B -1.1311 2.2660 -0.3766
O 2.0038 1.5113 0.7164
H 0.7392 -1.5561 0.9354
H 1.0465 1.9282 3.0128
H 1.7145 -0.3763 -2.4384
C 0.3485 1.3440 2.4210
O -0.5414 -3.4099 1.6439
C 0.5476 -1.6662 -1.2135
O -1.4495 -3.4592 -0.3260
H -0.9769 -2.5209 -1.9535
O 0.4534 0.7596 -1.3557
H -2.4751 3.4381 0.3729
S -1.3009 -0.3617 0.3601
O -1.1300 2.8507 -1.5873
C -0.0489 -1.6675 0.1945
O -0.3414 -1.8430 -2.2266
N -0.7292 -2.9606 0.5335
C 0.8486 1.3022 1.0039
O -1.9205 2.6988 0.6344
SMILES: CC(=O)[C@@]1(B(O)O)OC[C@@](O)(Br)[C@H]([N+](=O)[O-])S1

26
C6H9BBrNO7S
H -1.2003 -2.4212 -0.9524
C -0.7078 -0.4773 -1.6621
O 0.3655 1.4587 -0.6068
H -1.3568 -0.7222 1.2798
S 0.9594 -0.9065 0.5537
H 3.0587 -1.1088 -2.8157
O -0.9693 -0.5566 3.8462
N -0.1798 -0.9154 2.9780
C -0.6885 1.7783 0.2718
O 2.2534 -1.1771 -2.2970
H 0.1943 -2.4045 -2.0173
C 0.5143 0.0922 -0.9177
C -0.7867 -1.9670 -1.8536
O 2.4740 1.1699 -2.1504
O -1.5538 0.2744 -2.0874
C -0.3897 -0.3278 1.6026
H -1.6441 1.4296 -0.1206
H -1.4505 -2.1686 -2.6890
B 1.8295 0.0283 -1.8494
H -1.6905 1.1065 3.1858
C -0.5301 1.2009 1.6738
H -0.7131 2.8606 0.3568
H 2.0454 1.9225 -1.7279
O -1.6559 1.5980 2.3527
Br 1.0991 1.9394 2.5107
O 0.7233 -1.7060 3.1355
SMILES: CC(=O)[C@@]1(B(O)O)OC[C@](O)(Br)[C@H]([N+](=O)[O-])S1